Heats of reaction, computed (isolated molecules, 298.15 K, from a machine-learned potential, ±0.6 kcal/mol):

reaction	type	ΔH (kcal/mol)	ΔG (kcal/mol)	log10 K
BrC1CNCS1 + ClCl (chlorine) = ClC1NCC(Br)S1 + Cl (hydrogen chloride)	chlorination of a saturated carbon	-29.1	-28.6	20.9
BrC1CNCS1 = C1=CSCN1 + Br (hydrogen bromide)	loss of hydrogen bromide	16.1	5.3	-3.9
BrC1CNCS1 + ClCl (chlorine) = ClC1(Br)CNCS1 + Cl (hydrogen chloride)	chlorination of a saturated carbon	-24.0	-23.4	17.2
BrC1CNCS1 + N (ammonia) = NC1CNCS1 + Br (hydrogen bromide)	exchange of bromine for amino	3.1	3.8	-2.8
BrC1Cc2ccncc21 + ClCl (chlorine) = ClC1(Br)Cc2ccncc21 + Cl (hydrogen chloride)	chlorination of a saturated carbon	-26.6	-26.0	19.0
BrC1Cc2ccncc21 + ClCl (chlorine) = Clc1cc2c(cn1)C(Br)C2 + Cl (hydrogen chloride)	chlorination of the aromatic ring	-30.5	-30.0	22.0
BrC1Cc2ccncc21 + O[N+](=O)[O-] (nitric acid) = O=[N+]([O-])c1nccc2c1C(Br)C2 + O (water)	nitration of the aromatic ring with nitric acid	-28.1	-26.8	19.6
BrC1Cc2ccncc21 + N (ammonia) = NC1Cc2ccncc21 + Br (hydrogen bromide)	exchange of bromine for amino	3.3	4.0	-3.0